Calculated vibrations (gas phase, harmonic):

**C(=C/C1CCC1)/C=C/C=C/c1ccncc1, C15H17N**

Harmonic vibrations (cm^-1): 19, 30, 34, 53, 87, 100, 160, 168, 193, 208, 280, 292, 331, 374, 384, 388, 506, 529, 545, 573, 626, 675, 677, 745, 765, 792, 795, 813, 859, 867, 877, 900, 911, 938, 944, 955, 978, 980, 994, 1003, 1007, 1022, 1038, 1074, 1090, 1105, 1108, 1165, 1184, 1205, 1223, 1235, 1244, 1254, 1256, 1257, 1268, 1270, 1282, 1287, 1321, 1328, 1337, 1360, 1370, 1444, 1458, 1482, 1492, 1516, 1530, 1595, 1630, 1644, 1670, 1684, 3056, 3059, 3070, 3080, 3117, 3120, 3130, 3136, 3143, 3147, 3155, 3157, 3166, 3171, 3173, 3190, 3201
Zero-point energy: 736 kJ/mol
Entropy at 298.15 K (vibrations below 60 cm^-1 counted as 60): 521.0 J/(mol K)
Rotational constants (GHz): 1.670, 0.130, 0.123

**CO/C(=N/c1ncc(C(C)C)cc1P(C)C)c1ncccn1, C16H21N4OP**

Harmonic vibrations (cm^-1): 19, 25, 38, 47, 60, 71, 85, 105, 118, 124, 144, 186, 192, 196, 205, 232, 237, 247, 256, 262, 277, 281, 304, 317, 352, 368, 394, 402, 450, 473, 479, 491, 544, 616, 632, 640, 660, 677, 692, 714, 725, 761, 810, 815, 829, 838, 846, 882, 915, 925, 929, 932, 948, 951, 967, 973, 1001, 1006, 1009, 1031, 1086, 1091, 1100, 1116, 1140, 1174, 1184, 1203, 1210, 1224, 1241, 1259, 1287, 1295, 1306, 1321, 1324, 1349, 1358, 1375, 1402, 1419, 1436, 1456, 1459, 1466, 1468, 1473, 1478, 1487, 1492, 1492, 1495, 1497, 1508, 1509, 1515, 1591, 1611, 1618, 1629, 1715, 3022, 3029, 3029, 3030, 3033, 3054, 3101, 3107, 3110, 3114, 3114, 3118, 3122, 3134, 3143, 3150, 3175, 3178, 3180, 3182, 3219
Zero-point energy: 921 kJ/mol
Entropy at 298.15 K (vibrations below 60 cm^-1 counted as 60): 660.2 J/(mol K)
Rotational constants (GHz): 0.324, 0.213, 0.148

**C=C(/C=C\C(F)(F)F)OC, C6H7F3O**

Harmonic vibrations (cm^-1): 34, 73, 116, 126, 200, 251, 268, 337, 366, 426, 502, 533, 568, 597, 676, 720, 776, 779, 814, 830, 873, 975, 994, 1117, 1162, 1185, 1199, 1229, 1239, 1307, 1365, 1417, 1473, 1493, 1504, 1517, 1649, 1712, 3026, 3096, 3167, 3184, 3190, 3210, 3284
Zero-point energy: 326 kJ/mol
Entropy at 298.15 K (vibrations below 60 cm^-1 counted as 60): 411.7 J/(mol K)
Rotational constants (GHz): 2.487, 0.885, 0.740

**CC(=O)[C@@H]1NCC[C@@H]2CCC[C@@]21S(=O)(=O)N[C@@H]1CCCCCN1, C16H29N3O3S**

Harmonic vibrations (cm^-1): 20, 35, 44, 63, 76, 91, 98, 128, 142, 159, 172, 174, 196, 218, 231, 242, 253, 274, 294, 308, 314, 323, 349, 360, 381, 410, 430, 442, 453, 494, 501, 517, 529, 548, 573, 582, 603, 622, 677, 706, 727, 750, 779, 796, 822, 838, 845, 850, 864, 872, 877, 903, 909, 928, 940, 958, 984, 989, 1002, 1006, 1030, 1042, 1049, 1056, 1060, 1074, 1092, 1104, 1111, 1131, 1135, 1137, 1156, 1163, 1169, 1188, 1214, 1223, 1236, 1238, 1249, 1252, 1272, 1278, 1281, 1291, 1297, 1315, 1316, 1335, 1343, 1351, 1355, 1356, 1368, 1370, 1378, 1382, 1388, 1390, 1392, 1393, 1405, 1409, 1415, 1476, 1480, 1481, 1482, 1485, 1489, 1490, 1494, 1496, 1501, 1509, 1510, 1513, 1516, 1522, 1749, 2960, 3006, 3012, 3020, 3023, 3032, 3035, 3041, 3052, 3059, 3061, 3065, 3069, 3071, 3075, 3076, 3076, 3079, 3086, 3090, 3098, 3111, 3133, 3140, 3146, 3162, 3494, 3501, 3526
Zero-point energy: 1204 kJ/mol
Entropy at 298.15 K (vibrations below 60 cm^-1 counted as 60): 643.4 J/(mol K)
Rotational constants (GHz): 0.372, 0.186, 0.183

**CC(=O)[C@@H]1NCC[C@@H]2CCC[C@@]21S(=O)(=O)N[C@H]1CCCCCN1, C16H29N3O3S**

Harmonic vibrations (cm^-1): 18, 19, 35, 67, 71, 98, 106, 130, 148, 154, 155, 177, 183, 194, 215, 244, 259, 277, 285, 301, 330, 332, 342, 358, 372, 383, 396, 420, 447, 485, 512, 518, 523, 561, 575, 579, 619, 656, 683, 705, 714, 734, 788, 790, 813, 834, 837, 852, 865, 872, 902, 909, 914, 933, 945, 960, 976, 990, 996, 1025, 1029, 1042, 1052, 1059, 1077, 1082, 1085, 1100, 1110, 1129, 1138, 1154, 1159, 1165, 1186, 1192, 1208, 1213, 1233, 1235, 1248, 1254, 1274, 1275, 1282, 1294, 1304, 1308, 1312, 1334, 1338, 1350, 1354, 1362, 1364, 1371, 1376, 1378, 1380, 1388, 1396, 1398, 1401, 1417, 1418, 1462, 1473, 1475, 1482, 1484, 1488, 1493, 1494, 1496, 1504, 1505, 1506, 1512, 1520, 1521, 1759, 2952, 2963, 3006, 3020, 3024, 3030, 3035, 3036, 3038, 3051, 3059, 3060, 3061, 3063, 3072, 3074, 3082, 3084, 3088, 3088, 3091, 3104, 3122, 3129, 3145, 3160, 3500, 3527, 3542
Zero-point energy: 1203 kJ/mol
Entropy at 298.15 K (vibrations below 60 cm^-1 counted as 60): 645.7 J/(mol K)
Rotational constants (GHz): 0.447, 0.171, 0.155

**CC(=O)[C@@H]1NCC[C@H]2CCC[C@@]21S(=O)(=O)N[C@H]1CCCCCN1, C16H29N3O3S**

Harmonic vibrations (cm^-1): 15, 26, 45, 52, 62, 97, 113, 120, 132, 151, 164, 176, 189, 214, 231, 264, 266, 285, 292, 298, 305, 324, 346, 365, 376, 385, 406, 427, 469, 479, 502, 525, 531, 534, 569, 593, 605, 614, 647, 684, 745, 750, 760, 779, 800, 809, 814, 863, 879, 890, 899, 910, 914, 916, 939, 955, 976, 982, 989, 1016, 1020, 1031, 1049, 1055, 1077, 1093, 1100, 1102, 1122, 1130, 1145, 1158, 1159, 1166, 1175, 1199, 1203, 1215, 1217, 1220, 1237, 1250, 1257, 1266, 1292, 1298, 1299, 1314, 1328, 1335, 1339, 1345, 1348, 1369, 1374, 1378, 1378, 1382, 1386, 1391, 1398, 1400, 1401, 1422, 1432, 1453, 1472, 1480, 1484, 1489, 1489, 1492, 1497, 1500, 1502, 1505, 1507, 1518, 1520, 1527, 1769, 2955, 3007, 3018, 3023, 3027, 3028, 3029, 3044, 3044, 3044, 3064, 3067, 3070, 3072, 3074, 3076, 3084, 3086, 3092, 3097, 3106, 3116, 3122, 3126, 3142, 3169, 3535, 3538, 3556
Zero-point energy: 1204 kJ/mol
Entropy at 298.15 K (vibrations below 60 cm^-1 counted as 60): 647.3 J/(mol K)
Rotational constants (GHz): 0.504, 0.147, 0.142